Calculated positions (Å), relaxed positions (Å), forces (eV/Å, ±0.009) and work on the way back, half of force times distance (eV), distorted molecules. Atoms in the order of the SMILES, hydrogens last

O=[N+]([O-])/C=C\[C@@H]1C[C@H]1CO

19
positions, relaxed positions, forces, work
O -1.187 1.027 1.858 -1.171 1.063 1.790 1.341 2.804 -0.730 0.086
N -0.745 2.204 1.515 -0.796 2.192 1.479 -1.892 -2.684 0.173 0.061
O -1.064 3.226 2.098 -1.071 3.207 2.103 0.585 -0.385 -0.311 0.001
C 0.028 2.299 0.246 0.008 2.375 0.289 -4.540 7.473 5.012 0.437
C 0.582 1.347 -0.281 0.653 1.387 -0.337 5.574 -2.448 -6.432 0.329
C 0.751 0.012 0.003 0.721 -0.029 0.024 -1.301 -4.375 2.484 0.135
C 1.536 -0.953 -0.800 1.565 -0.978 -0.788 1.166 -0.551 -0.681 0.020
C 0.059 -1.034 -0.930 0.078 -1.031 -0.920 0.324 0.832 -0.996 -0.001
C -0.776 -2.082 -0.312 -0.730 -2.113 -0.266 4.116 -2.688 1.753 0.177
O -1.905 -1.603 0.189 -1.989 -1.637 0.164 -4.224 -5.482 -3.500 0.314
H 0.014 3.354 -0.058 0.038 3.408 -0.011 0.191 -0.754 0.036 -0.017
H 1.205 1.709 -1.189 1.186 1.691 -1.231 -1.193 -0.705 1.127 -0.006
H 0.550 -0.321 1.052 0.600 -0.262 1.070 0.415 0.559 -0.925 0.019
H 2.073 -0.546 -1.660 2.128 -0.570 -1.613 -0.160 -0.115 0.260 0.003
H 2.105 -1.753 -0.287 2.057 -1.773 -0.246 -0.636 0.630 -0.248 0.004
H -0.399 -0.620 -1.825 -0.349 -0.616 -1.823 0.331 0.158 -0.025 0.009
H -0.093 -2.472 0.595 -0.157 -2.532 0.571 -1.084 0.243 -1.642 0.047
H -0.927 -3.003 -0.974 -0.934 -2.921 -0.968 -0.138 1.490 0.748 0.064
H -1.821 -0.888 0.661 -1.839 -0.861 0.714 1.124 5.996 3.899 0.174

Sum of the work: 1.856 eV. Energy above the relaxed shape: 1.794 eV

COC(=O)/C(COC(F)(F)F)=N\O

19
positions, relaxed positions, forces, work
C 1.531 2.604 -0.753 1.531 2.604 -0.753 -0.033 0.032 -0.048 0.000
O 1.201 1.216 -0.912 1.201 1.216 -0.912 0.015 0.185 -0.015 0.000
C 0.958 0.578 0.224 0.958 0.578 0.224 1.190 0.294 -0.572 0.000
O 0.971 1.071 1.323 0.971 1.071 1.323 -0.080 0.088 0.042 0.000
C 0.603 -0.867 0.016 0.603 -0.867 0.016 1.999 2.825 -0.334 0.000
C -0.650 -1.014 0.651 -0.690 -1.331 0.590 -1.995 -9.534 -2.370 1.623
O -1.718 -0.558 -0.053 -1.718 -0.558 -0.053 -1.181 2.446 -0.904 0.000
C -2.945 -0.712 0.467 -2.945 -0.712 0.467 -0.147 -0.034 0.333 0.000
F -3.011 -0.321 1.743 -3.011 -0.321 1.743 0.067 -0.017 -0.061 0.000
F -3.787 0.019 -0.237 -3.787 0.019 -0.237 0.088 -0.128 -0.043 0.000
F -3.353 -1.984 0.435 -3.353 -1.984 0.435 0.101 0.158 -0.077 0.000
N 1.355 -1.753 -0.511 1.355 -1.753 -0.511 -0.488 -0.432 0.188 0.000
O 2.572 -1.234 -0.928 2.572 -1.234 -0.928 -0.224 0.127 0.106 0.000
H 2.437 2.705 -0.164 2.437 2.705 -0.164 0.010 -0.002 0.008 0.000
H 1.677 2.980 -1.758 1.677 2.980 -1.758 0.004 0.013 0.009 0.000
H 0.717 3.126 -0.258 0.717 3.126 -0.258 -0.001 0.015 0.006 0.000
H -0.826 -2.389 0.384 -0.826 -2.389 0.384 0.781 2.972 1.014 0.000
H -0.711 -1.137 1.662 -0.711 -1.137 1.662 -0.075 1.054 2.720 0.000
H 3.022 -2.009 -1.271 3.022 -2.009 -1.271 -0.033 -0.059 -0.001 0.000

Sum of the work: 1.623 eV. Energy above the relaxed shape: 2.089 eV